## Calculated conformers (isolated molecules, atoms numbered as in the SMILES, hydrogens last, ±0.4 kJ/mol)

### O=NCCc1ccc(F)cc1

conformer  shape                                                relative energy (kJ/mol)
1          O1-N2-C3-C4 0°; N2-C3-C4-C5 -180°; C3-C4-C5-C6 89°   0.00
2          O1-N2-C3-C4 126°; N2-C3-C4-C5 -69°; C3-C4-C5-C6 90°  1.04
3          O1-N2-C3-C4 115°; N2-C3-C4-C5 176°; C3-C4-C5-C6 89°  1.30
4          O1-N2-C3-C4 135°; N2-C3-C4-C5 70°; C3-C4-C5-C6 87°   4.87
5          O1-N2-C3-C4 119°; N2-C3-C4-C5 176°; C3-C4-C5-C6 0°   6.93

### COC(=O)C[C@@H](O)[C@@H](O)C1CCC1

conformer  shape                                                                                                                                                     relative energy (kJ/mol)
1          C1-O2-C3-O4 -1°; O2-C3-C5-C6 171°; C3-C5-C6-O7 57°; C5-C6-O7-H20 -57°; C5-C6-C8-O9 -63°; hydrogen bond O7-H···O4 2.00 Å; hydrogen bond O9-H···O7 2.21 Å   0.00
2          C1-O2-C3-O4 -1°; O2-C3-C5-C6 150°; C3-C5-C6-O7 -59°; C5-C6-O7-H20 106°; C5-C6-C8-O9 -83°; hydrogen bond O7-H···O9 2.10 Å; hydrogen bond O9-H···O4 1.81 Å  2.27
3          C1-O2-C3-O4 -1°; O2-C3-C5-C6 167°; C3-C5-C6-O7 64°; C5-C6-O7-H20 -65°; C5-C6-C8-O9 -179°; hydrogen bond O7-H···O4 2.10 Å; hydrogen bond O9-H···O7 2.16 Å  3.06
4          C1-O2-C3-O4 -1°; O2-C3-C5-C6 164°; C3-C5-C6-O7 61°; C5-C6-O7-H20 -58°; C5-C6-C8-O9 56°; hydrogen bond O7-H···O4 2.03 Å                                    3.92
5          C1-O2-C3-O4 -4°; O2-C3-C5-C6 -130°; C3-C5-C6-O7 -55°; C5-C6-O7-H20 29°; C5-C6-C8-O9 -60°; hydrogen bond O7-H···O4 1.90 Å                                  7.40

### COC(=O)C[C@@H](O)[C@H](O)C1CCC1

conformer  shape                                                                                                                                                    relative energy (kJ/mol)
1          C1-O2-C3-O4 -1°; O2-C3-C5-C6 161°; C3-C5-C6-O7 59°; C5-C6-O7-H20 -54°; C5-C6-C8-O9 -65°; hydrogen bond O7-H···O4 1.98 Å; hydrogen bond O9-H···O7 2.23 Å  0.00
2          C1-O2-C3-O4 0°; O2-C3-C5-C6 145°; C3-C5-C6-O7 -61°; C5-C6-O7-H20 107°; C5-C6-C8-O9 -89°; hydrogen bond O7-H···O9 2.01 Å; hydrogen bond O9-H···O4 1.84 Å  4.49
3          C1-O2-C3-O4 0°; O2-C3-C5-C6 180°; C3-C5-C6-O7 165°; C5-C6-O7-H20 80°; C5-C6-C8-O9 -68°; hydrogen bond O7-H···O9 2.17 Å                                   9.94
4          C1-O2-C3-O4 0°; O2-C3-C5-C6 -44°; C3-C5-C6-O7 73°; C5-C6-O7-H20 -56°; C5-C6-C8-O9 -173°; hydrogen bond O9-H···O7 2.09 Å                                  11.43
5          C1-O2-C3-O4 2°; O2-C3-C5-C6 115°; C3-C5-C6-O7 -57°; C5-C6-O7-H20 168°; C5-C6-C8-O9 -175°; hydrogen bond O7-H···O9 2.11 Å                                 13.25

### COC(CCC#N)(OC)c1ccc(N)cc1

conformer  shape                                                                                      relative energy (kJ/mol)
1          C1-O2-C3-C4 58°; O2-C3-C4-C5 57°; C3-C4-C5-C6 -176°; O2-C3-O8-C9 -60°; O2-C3-C10-C11 -10°  0.00
2          C1-O2-C3-C4 -179°; O2-C3-C4-C5 179°; C3-C4-C5-C6 75°; O2-C3-O8-C9 53°; O2-C3-C10-C11 135°  2.43
3          C1-O2-C3-C4 172°; O2-C3-C4-C5 62°; C3-C4-C5-C6 -177°; O2-C3-O8-C9 61°; O2-C3-C10-C11 155°  4.94
4          C1-O2-C3-C4 56°; O2-C3-C4-C5 55°; C3-C4-C5-C6 -177°; O2-C3-O8-C9 62°; O2-C3-C10-C11 165°   15.62
5          C1-O2-C3-C4 -59°; O2-C3-C4-C5 97°; C3-C4-C5-C6 79°; O2-C3-O8-C9 60°; O2-C3-C10-C11 -170°   17.71

### C=CC[C@@H]1C[C@H]1C(N)=O

conformer  shape                                                                    relative energy (kJ/mol)
1          C1-C2-C3-C4 -1°; C2-C3-C4-C5 150°; C5-C6-C7-N8 -151°; C6-C7-N8-H19 -10°  0.00
2          C1-C2-C3-C4 111°; C2-C3-C4-C5 29°; C5-C6-C7-N8 -147°; C6-C7-N8-H19 -2°   3.89
3          C1-C2-C3-C4 120°; C2-C3-C4-C5 152°; C5-C6-C7-N8 31°; C6-C7-N8-H19 15°    13.36
4          C1-C2-C3-C4 -121°; C2-C3-C4-C5 -84°; C5-C6-C7-N8 31°; C6-C7-N8-H19 14°   13.90
5          C1-C2-C3-C4 4°; C2-C3-C4-C5 -85°; C5-C6-C7-N8 32°; C6-C7-N8-H19 1°       14.70

### CC(=O)NCC(=O)/C=C/Cc1ccccc1

conformer  shape                                                                                        relative energy (kJ/mol)
1          C1-C2-N4-C5 178°; C2-N4-C5-C6 -171°; N4-C5-C6-O7 0°; C5-C6-C8-C9 2°; C8-C9-C10-C11 -116°     0.00
2          C1-C2-N4-C5 -178°; C2-N4-C5-C6 175°; N4-C5-C6-O7 1°; C5-C6-C8-C9 0°; C8-C9-C10-C11 119°      0.10
3          C1-C2-N4-C5 177°; C2-N4-C5-C6 -175°; N4-C5-C6-O7 0°; C5-C6-C8-C9 1°; C8-C9-C10-C11 120°      0.14
4          C1-C2-N4-C5 178°; C2-N4-C5-C6 -176°; N4-C5-C6-O7 0°; C5-C6-C8-C9 -179°; C8-C9-C10-C11 120°   1.34
5          C1-C2-N4-C5 179°; C2-N4-C5-C6 -180°; N4-C5-C6-O7 -1°; C5-C6-C8-C9 178°; C8-C9-C10-C11 -122°  1.36